## Bond lengths and angles of C[C@@H](CCc1ccccc1)O[N+](=O)[O-], computed (gas phase, atoms numbered as in the SMILES, hydrogens last)

| bond | length (Å) |
| --- | --- |
| C1-C2 | 1.512 |
| C2-C3 | 1.517 |
| C3-C4 | 1.532 |
| C4-C5 | 1.505 |
| C5:C6 | 1.396 |
| C6:C7 | 1.390 |
| C7:C8 | 1.392 |
| C8:C9 | 1.390 |
| C9:C10 | 1.392 |
| C2-O11 | 1.455 |
| O11-N12 | 1.397 |
| N12=O13 | 1.200 |
| N12-O14 | 1.206 |
| C10:C5 | 1.394 |

| angle | value (degrees) |
| --- | --- |
| C1-C2-C3 | 113.1 |
| C1-C2-O11 | 110.2 |
| C3-C2-O11 | 104.2 |
| C2-C3-C4 | 113.8 |
| C3-C4-C5 | 112.4 |
| C4-C5-C6 | 120.5 |
| C4-C5-C10 | 120.9 |
| C6-C5-C10 | 118.6 |
| C5-C6-C7 | 120.8 |
| C6-C7-C8 | 120.1 |
| C7-C8-C9 | 119.6 |
| C8-C9-C10 | 120.1 |
| C9-C10-C5 | 120.8 |
| C2-O11-N12 | 114.7 |